# Dissociation curves (computed, gas phase, molecules kept rigid in the shapes that they have in contact, zero with the same shapes far apart, from a machine-learned potential, ±0.4 kJ/mol)

## O=C1OC[C@@H]1[SiH3] and chloromethane, CCl, C···Cl

distance (Å),energy (kJ/mol)
2.98,-12.5
3.18,-20.9
3.38,-22.8
3.58,-21.7
3.78,-19.3
4.08,-15.4
4.38,-12.0
4.88,-7.9
5.38,-5.3
6.38,-2.7
7.38,-1.6
9.38,-0.6

## N[C@@H]1CSCS1 and pyridine, c1ccncc1, S···C

distance (Å),energy (kJ/mol)
3.42,-9.8
3.62,-17.3
3.82,-19.1
4.02,-18.2
4.22,-16.1
4.52,-12.6
4.82,-9.6
5.32,-6.0
5.82,-3.8
6.82,-1.7
7.82,-0.9
9.82,-0.4